Effects of one substituent, calculated (isolated molecules, 298.15 K, ±2 kJ/mol)

Bond dissociation enthalpy:

substituent: molecule; product; bond dissociation enthalpy (kJ/mol)
trifluoromethyl: O=CCOC(=O)C(O)C(F)(F)F; O=CCOC(=O)[CH]C(F)(F)F + [OH]; 393.2
fluoro: O=CCOC(=O)C(O)F; O=CCOC(=O)[CH]F + [OH]; 409.0
hydroxymethyl: O=CCOC(=O)C(O)CO; O=CCOC(=O)[CH]CO + [OH]; 385.4
cyano: N#CC(O)C(=O)OCC=O; N#C[CH]C(=O)OCC=O + [OH]; 345.0
methyl: CC(O)C(=O)OCC=O; C[CH]C(=O)OCC=O + [OH]; 373.9
ethyl: CCC(O)C(=O)OCC=O; CC[CH]C(=O)OCC=O + [OH]; 377.8
H: O=CCOC(=O)CO; [CH2]C(=O)OCC=O + [OH]; 379.3
isopropyl: CC(C)C(O)C(=O)OCC=O; CC(C)[CH]C(=O)OCC=O + [OH]; 379.6
tert-butyl: CC(C)(C)C(O)C(=O)OCC=O; CC(C)(C)[CH]C(=O)OCC=O + [OH]; 379.5
carboxy: O=CCOC(=O)C(O)C(=O)O; O=CCOC(=O)[CH]C(=O)O + [OH]; 360.9
mercapto: O=CCOC(=O)C(O)S; O=CCOC(=O)[CH]S + [OH]; 334.8
dimethylamino: CN(C)C(O)C(=O)OCC=O; CN(C)[CH]C(=O)OCC=O + [OH]; 335.9
acetyl: CC(=O)C(O)C(=O)OCC=O; CC(=O)[CH]C(=O)OCC=O + [OH]; 371.5
methylsulfonyl: CS(=O)(=O)C(O)C(=O)OCC=O; CS(=O)(=O)[CH]C(=O)OCC=O + [OH]; 390.2
cyclopropyl: O=CCOC(=O)C(O)C1CC1; O=CCOC(=O)[CH]C1CC1 + [OH]; 361.2
benzyl: O=CCOC(=O)C(O)Cc1ccccc1; O=CCOC(=O)[CH]Cc1ccccc1 + [OH]; 380.9
methoxycarbonyl: COC(=O)C(O)C(=O)OCC=O; COC(=O)[CH]C(=O)OCC=O + [OH]; 378.3
ethynyl: C#CC(O)C(=O)OCC=O; C#C[CH]C(=O)OCC=O + [OH]; 327.4
carbamoyl: NC(=O)C(O)C(=O)OCC=O; NC(=O)[CH]C(=O)OCC=O + [OH]; 369.9
acetoxy: CC(=O)OC(O)C(=O)OCC=O; CC(=O)O[CH]C(=O)OCC=O + [OH]; 386.6
aminomethyl: NCC(O)C(=O)OCC=O; NC[CH]C(=O)OCC=O + [OH]; 384.6
bromo: O=CCOC(=O)C(O)Br; O=CCOC(=O)[CH]Br + [OH]; 384.2
nitro: O=CCOC(=O)C(O)[N+](=O)[O-]; O=CCOC(=O)[CH][N+](=O)[O-] + [OH]; 404.8
chloro: O=CCOC(=O)C(O)Cl; O=CCOC(=O)[CH]Cl + [OH]; 379.0
acetamido: CC(=O)NC(O)C(=O)OCC=O; CC(=O)N[CH]C(=O)OCC=O + [OH]; 339.8
amino: NC(O)C(=O)OCC=O; N[CH]C(=O)OCC=O + [OH]; 330.3
methoxy: COC(O)C(=O)OCC=O; CO[CH]C(=O)OCC=O + [OH]; 377.6
formyl: O=CCOC(=O)C(O)C=O; O=C[CH]C(=O)OCC=O + [OH]; 358.4
hydroxy: O=CCOC(=O)C(O)O; O=CCOC(=O)[CH]O + [OH]; 352.7
phenyl: O=CCOC(=O)C(O)c1ccccc1; O=CCOC(=O)[CH]c1ccccc1 + [OH]; 332.2
vinyl: C=CC(O)C(=O)OCC=O; C=C[CH]C(=O)OCC=O + [OH]; 327.4
methylthio: CSC(O)C(=O)OCC=O; CS[CH]C(=O)OCC=O + [OH]; 342.4

formyl: CCOc1cccc(C=O)c1; C[CH]Oc1cccc(C=O)c1 + [H]; 404.8
dimethylamino: CCOc1cccc(N(C)C)c1; C[CH]Oc1cccc(N(C)C)c1 + [H]; 401.5
isopropyl: CCOc1cccc(C(C)C)c1; C[CH]Oc1cccc(C(C)C)c1 + [H]; 401.6
hydroxymethyl: CCOc1cccc(CO)c1; C[CH]Oc1cccc(CO)c1 + [H]; 403.0
methyl: CCOc1cccc(C)c1; C[CH]Oc1cccc(C)c1 + [H]; 401.9
carbamoyl: CCOc1cccc(C(N)=O)c1; C[CH]Oc1cccc(C(N)=O)c1 + [H]; 404.9
cyclopropyl: CCOc1cccc(C2CC2)c1; C[CH]Oc1cccc(C2CC2)c1 + [H]; 401.4
benzyl: CCOc1cccc(Cc2ccccc2)c1; C[CH]Oc1cccc(Cc2ccccc2)c1 + [H]; 402.4
chloro: CCOc1cccc(Cl)c1; C[CH]Oc1cccc(Cl)c1 + [H]; 403.5
cyano: CCOc1cccc(C#N)c1; C[CH]Oc1cccc(C#N)c1 + [H]; 404.6
acetyl: CCOc1cccc(C(C)=O)c1; C[CH]Oc1cccc(C(C)=O)c1 + [H]; 404.5
hydroxy: CCOc1cccc(O)c1; C[CH]Oc1cccc(O)c1 + [H]; 402.8
bromo: CCOc1cccc(Br)c1; C[CH]Oc1cccc(Br)c1 + [H]; 403.5
amino: CCOc1cccc(N)c1; C[CH]Oc1cccc(N)c1 + [H]; 401.9
fluoro: CCOc1cccc(F)c1; C[CH]Oc1cccc(F)c1 + [H]; 403.3
methylthio: CCOc1cccc(SC)c1; C[CH]Oc1cccc(SC)c1 + [H]; 402.5
methylsulfonyl: CCOc1cccc(S(C)(=O)=O)c1; C[CH]Oc1cccc(S(C)(=O)=O)c1 + [H]; 404.4
methoxycarbonyl: CCOc1cccc(C(=O)OC)c1; C[CH]Oc1cccc(C(=O)OC)c1 + [H]; 404.1
aminomethyl: CCOc1cccc(CN)c1; C[CH]Oc1cccc(CN)c1 + [H]; 402.7
vinyl: C=Cc1cccc(OCC)c1; C=Cc1cccc(O[CH]C)c1 + [H]; 402.1
mercapto: CCOc1cccc(S)c1; C[CH]Oc1cccc(S)c1 + [H]; 402.7
H: CCOc1ccccc1; C[CH]Oc1ccccc1 + [H]; 402.0
phenyl: CCOc1cccc(-c2ccccc2)c1; C[CH]Oc1cccc(-c2ccccc2)c1 + [H]; 402.1
ethynyl: C#Cc1cccc(OCC)c1; C#Cc1cccc(O[CH]C)c1 + [H]; 403.1
trifluoromethyl: CCOc1cccc(C(F)(F)F)c1; C[CH]Oc1cccc(C(F)(F)F)c1 + [H]; 404.1
carboxy: CCOc1cccc(C(=O)O)c1; C[CH]Oc1cccc(C(=O)O)c1 + [H]; 404.4
methoxy: CCOc1cccc(OC)c1; C[CH]Oc1cccc(OC)c1 + [H]; 402.5
ethyl: CCOc1cccc(CC)c1; C[CH]Oc1cccc(CC)c1 + [H]; 401.8
nitro: CCOc1cccc([N+](=O)[O-])c1; C[CH]Oc1cccc([N+](=O)[O-])c1 + [H]; 405.3
acetoxy: CCOc1cccc(OC(C)=O)c1; C[CH]Oc1cccc(OC(C)=O)c1 + [H]; 402.2
tert-butyl: CCOc1cccc(C(C)(C)C)c1; C[CH]Oc1cccc(C(C)(C)C)c1 + [H]; 401.7

Loss of hydrogen bromide:

substituent: molecule; product; reaction enthalpy (kJ/mol)
4-aminophenyl: Nc1ccc(C(Br)CO)cc1; Nc1ccc(C=CO)cc1 + Br; 52.7
carbamoyl: NC(=O)C(Br)CO; NC(=O)C=CO + Br; 14.3
cyano: N#CC(Br)CO; N#CC=CO + Br; 18.0
hydroxy: OCC(O)Br; OC=CO + Br; 72.3
fluoro: OCC(F)Br; OC=CF + Br; 63.3
chloro: OCC(Cl)Br; OC=CCl + Br; 42.1
4-pyridyl: OCC(Br)c1ccncc1; OC=Cc1ccncc1 + Br; 47.0
ethynyl: C#CC(Br)CO; C#CC=CO + Br; 25.2
dimethylamino: CN(C)C(Br)CO; CN(C)C=CO + Br; 75.3
4-cyanophenyl: N#Cc1ccc(C(Br)CO)cc1; N#Cc1ccc(C=CO)cc1 + Br; 46.5
bromo: OCC(Br)Br; OC=CBr + Br; 42.1
4-(trifluoromethyl)phenyl: OCC(Br)c1ccc(C(F)(F)F)cc1; OC=Cc1ccc(C(F)(F)F)cc1 + Br; 48.3
H: OCCBr; C=CO + Br; 56.3
4-nitrophenyl: O=[N+]([O-])c1ccc(C(Br)CO)cc1; O=[N+]([O-])c1ccc(C=CO)cc1 + Br; 45.8
dimethylphosphino: CP(C)C(Br)CO; CP(C)C=CO + Br; 45.2
2-furyl: OCC(Br)c1ccco1; OC=Cc1ccco1 + Br; 31.1